**Calculated bonds broken and formed (isolated molecules, 298.15 K, bond dissociation enthalpies in kcal/mol, ±0.6 kcal/mol)**

ON=C(Cc1ccc(F)cc1)B(O)O + [H][H] → F + ON=C(Cc1ccccc1)B(O)O; broken F-C in ON=C(Cc1ccc(F)cc1)B(O)O 126.7, H-H in [H][H] 104.1; formed F-H in F 136.3, C-H in ON=C(Cc1ccccc1)B(O)O 112.8; ΔH 230.8 - 249.1 = -18.3 kcal/mol